Relaxed molecules: calculated positions (Å); atoms in the order of the SMILES, hydrogens last

CO/C=C\C=C\C1CCC1

C3=C4 Z: O2 and C5 on the same side
C5=C6 E: C4 and C7 on opposite sides

24
CO/C=C\C=C\C1CCC1
C 3.130 -2.812 2.424
O 2.115 -2.027 1.824
C 2.181 -0.708 2.141
C 1.406 0.206 1.542
C 0.451 -0.093 0.494
C -0.323 0.831 -0.096
C -1.304 0.547 -1.171
C -1.235 1.362 -2.489
C -2.777 1.339 -2.535
C -2.761 1.059 -1.017
H 2.934 -3.842 2.144
H 3.101 -2.721 3.511
H 4.115 -2.517 2.062
H 2.884 -0.442 2.923
H 1.509 1.231 1.874
H 0.373 -1.128 0.182
H -0.241 1.868 0.221
H -1.314 -0.521 -1.399
H -0.677 0.935 -3.319
H -0.865 2.369 -2.289
H -3.292 2.231 -2.885
H -3.141 0.475 -3.090
H -3.496 0.374 -0.602
H -2.775 1.988 -0.448

OCC[C@H](CO)Cc1ccc(F)cc1

C4 [C@H]: H20, C5, C7 anticlockwise seen from C3

29
OCC[C@H](CO)Cc1ccc(F)cc1
O 3.796 0.179 0.820
C 3.189 1.151 -0.007
C 1.915 1.746 0.578
C 0.651 0.875 0.587
C 0.691 -0.308 1.542
O 1.503 -1.354 0.992
C 0.229 0.445 -0.825
C -1.140 -0.177 -0.853
C -1.303 -1.560 -0.922
C -2.568 -2.139 -0.899
C -3.671 -1.311 -0.807
F -4.898 -1.860 -0.782
C -3.554 0.066 -0.743
C -2.281 0.622 -0.766
H 3.176 -0.558 0.884
H 3.923 1.949 -0.115
H 3.001 0.749 -1.008
H 2.134 2.068 1.599
H 1.682 2.648 0.004
H -0.149 1.512 0.981
H 1.092 0.010 2.507
H -0.324 -0.685 1.687
H 1.459 -2.109 1.581
H 0.243 1.328 -1.469
H 0.956 -0.259 -1.226
H -0.428 -2.193 -0.987
H -2.706 -3.209 -0.953
H -4.442 0.676 -0.681
H -2.175 1.699 -0.721

COOC(=O)C[S@](C)=O

17
COOC(=O)C[S@](C)=O
C -1.348 0.763 -2.367
O -0.078 0.190 -2.661
O 0.776 0.534 -1.554
C 0.739 -0.431 -0.604
O 0.101 -1.443 -0.653
C 1.594 0.016 0.549
S 0.517 0.673 1.875
C -0.186 -0.889 2.405
O -0.569 1.421 1.200
H -1.781 0.309 -1.478
H -1.946 0.528 -3.244
H -1.260 1.840 -2.242
H 2.251 0.833 0.265
H 2.165 -0.820 0.947
H -0.665 -1.378 1.561
H 0.600 -1.512 2.828
H -0.914 -0.634 3.172

CN(CBr)C(=O)CC(N)=O

19
CN(CBr)C(=O)CC(N)=O
C 0.916 2.286 -0.107
N 0.644 0.859 -0.171
C 1.340 0.118 -1.152
Br 3.193 -0.339 -0.594
C -0.062 0.267 0.844
O -0.641 0.913 1.699
C -0.165 -1.246 0.827
C -1.298 -1.654 -0.101
N -2.532 -1.349 0.371
O -1.101 -2.191 -1.175
H 0.624 2.759 -1.043
H 0.342 2.707 0.710
H 1.980 2.452 0.065
H 1.475 0.716 -2.045
H 0.867 -0.826 -1.386
H 0.747 -1.736 0.501
H -0.392 -1.541 1.847
H -2.624 -0.731 1.158
H -3.311 -1.462 -0.253

C#CC[C@H](C=C)S/C=C/F

C4 [C@H]: H14, C5, S7 anticlockwise seen from C3
C8=C9 E: S7 and F10 on opposite sides

19
C#CC[C@H](C=C)S/C=C/F
C -1.863 -2.335 -2.339
C -1.812 -1.736 -1.295
C -1.728 -0.995 -0.040
C -0.446 -0.156 0.040
C 0.788 -0.993 0.019
C 1.825 -0.761 -0.785
S -0.561 0.778 1.609
C 0.875 1.768 1.485
C 0.758 3.091 1.504
F 1.837 3.883 1.521
H -1.910 -2.871 -3.254
H -1.753 -1.692 0.800
H -2.594 -0.339 0.057
H -0.429 0.566 -0.777
H 0.816 -1.813 0.728
H 1.811 0.056 -1.495
H 2.705 -1.386 -0.760
H 1.849 1.297 1.456
H -0.173 3.639 1.526

C[S@](=O)[C@@H](O)/C=C\Cc1ccccc1

C4 [C@@H]: H18, O5, C6 clockwise seen from S2
C6=C7 Z: C4 and C8 on the same side

28
C[S@](=O)[C@@H](O)/C=C\Cc1ccccc1
C 1.943 0.003 1.607
S 0.394 -0.785 2.048
O 0.722 -1.803 3.098
C 0.281 -1.873 0.518
O 1.043 -2.998 0.812
C -1.158 -2.172 0.264
C -1.873 -1.629 -0.725
C -1.329 -0.672 -1.759
C -0.746 0.615 -1.216
C 0.367 1.191 -1.830
C 0.901 2.388 -1.363
C 0.327 3.029 -0.270
C -0.781 2.462 0.351
C -1.310 1.264 -0.118
H 2.659 -0.768 1.330
H 2.284 0.544 2.487
H 1.756 0.695 0.785
H 0.737 -1.318 -0.299
H 1.072 -3.048 1.792
H -1.621 -2.864 0.957
H -2.916 -1.905 -0.809
H -2.127 -0.424 -2.460
H -0.559 -1.176 -2.349
H 0.821 0.696 -2.679
H 1.766 2.817 -1.851
H 0.740 3.959 0.096
H -1.231 2.949 1.204
H -2.162 0.822 0.383